Reaction energies (computed, isolated molecules, 298.15 K, ±0.02 eV)

{"reaction": "C=Cc1ncns1 + BrBr (bromine) -> BrCC(Br)c1ncns1", "heat_of_reaction_ev": -1.055}
{"reaction": "C=Cc1ncns1 + O[N+](=O)[O-] (nitric acid) -> C=Cc1nc([N+](=O)[O-])ns1 + O (water)", "heat_of_reaction_ev": -0.925}
{"reaction": "C=Cc1ncns1 + Cl (hydrogen chloride) -> ClCCc1ncns1", "heat_of_reaction_ev": -0.563}